Reaction thermochemistry, calculated (gas phase, 298.15 K, machine-learned potential, ±3 kJ/mol):

| reaction | type | ΔH (kJ/mol) | Gibbs energy of reaction (kJ/mol) |
| --- | --- | --- | --- |
| C=CN1CCOC(O)C1 + [H][H] ⇌ CCN1CCOC(O)C1 | hydrogenation of the C=C bond | -112.0 | -74.8 |
| C=CN1CCOC(O)C1 + Cl ⇌ OC1CN(CCCl)CCO1 | addition of hydrogen chloride to the C=C bond | -38.7 | 3.4 |
| C=CN1CCOC(O)C1 + C=CC=C ⇌ OC1CN(C2CC=CCC2)CCO1 | Diels-Alder reaction with 1,3-butadiene | -146.7 | -83.1 |
| C=CN1CCOC(O)C1 + ClCl ⇌ C=CN1CCOC(O)C1Cl + Cl | chlorination of a saturated carbon | -143.1 | -139.6 |